## Computed enthalpies of isomers of C5H9F (gas phase, 298.15 K, ±0.3 kcal/mol)

isomer,ΔH relative to the lowest isomer listed (kcal/mol)
C/C=C/CCF,0.0
FCC1CCC1,6.1